Computed reaction thermochemistry (isolated molecules, 298.15 K, ±0.6 to 1.2 kcal/mol)

reaction	type	reaction enthalpy (kcal/mol)	Gibbs energy of reaction (kcal/mol)
C=Cc1ccc(CO)[nH]1 + ClCl (chlorine) = C=Cc1cc(Cl)c(CO)[nH]1 + Cl (hydrogen chloride)	chlorination of the aromatic ring	-27.6	-27.3
C=Cc1ccc(CO)[nH]1 + O[N+](=O)[O-] (nitric acid) = C=Cc1cc([N+](=O)[O-])c(CO)[nH]1 + O (water)	nitration of the aromatic ring with nitric acid	-32.5	-31.0
C=Cc1ccc(CO)[nH]1 + O (water) = CC(O)c1ccc(CO)[nH]1	addition of water to the C=C bond	-8.8	2.3
C=Cc1ccc(CO)[nH]1 + C (methane) = C=Cc1ccc(C)[nH]1 + CO (methanol)	exchange of groups with methane	5.6	3.4
C=Cc1ccc(CO)[nH]1 + BrBr (bromine) = OCc1ccc(C(Br)CBr)[nH]1	addition of bromine to the C=C bond	-25.2	-13.8
C=Cc1ccc(CO)[nH]1 + O (water) = OCCc1ccc(CO)[nH]1	addition of water to the C=C bond	-7.0	4.3
C=Cc1ccc(CO)[nH]1 + ClCl (chlorine) = C=Cc1[nH]c(CO)cc1Cl + Cl (hydrogen chloride)	chlorination of the aromatic ring	-27.9	-27.4
C=Cc1ccc(CO)[nH]1 + Cl (hydrogen chloride) = CC(Cl)c1ccc(CO)[nH]1	addition of hydrogen chloride to the C=C bond	-13.4	-2.6
NS(=O)(=O)C1([N+](=O)[O-])CC(O)NCC1(F)C(=O)Cc1nn[nH]n1 + [H][H] (hydrogen) = NS(=O)(=O)C1([N+](=O)[O-])CC(O)NCC1(F)C(O)Cc1nn[nH]n1	hydrogenation of the C=O bond	-15.2	-4.3
NS(=O)(=O)C1([N+](=O)[O-])CC(O)NCC1(F)C(=O)Cc1nn[nH]n1 + NO (hydroxylamine) = NS(=O)(=O)C1([N+](=O)[O-])CC(O)NCC1(F)C(Cc1nn[nH]n1)=NO + O (water)	oxime formation	-7.0	-5.4
NS(=O)(=O)C1([N+](=O)[O-])CC(O)NCC1(F)C(=O)Cc1nn[nH]n1 + CO (methanol) = COC(O)(Cc1nn[nH]n1)C1(F)CNC(O)CC1([N+](=O)[O-])S(N)(=O)=O	addition of methanol to the carbonyl group	0.2	14.4
NS(=O)(=O)C1([N+](=O)[O-])CC(O)NCC1(F)C(=O)Cc1nn[nH]n1 = NS(=O)(=O)C1([N+](=O)[O-])C=CNCC1(F)C(=O)Cc1nn[nH]n1 + O (water)	loss of water	9.8	-2.3
NS(=O)(=O)C1([N+](=O)[O-])CC(O)NCC1(F)C(=O)Cc1nn[nH]n1 + ClCl (chlorine) = NS(=O)(=O)C1([N+](=O)[O-])CC(O)NC(Cl)C1(F)C(=O)Cc1nn[nH]n1 + Cl (hydrogen chloride)	chlorination of a saturated carbon	-27.6	-26.7
NS(=O)(=O)C1([N+](=O)[O-])CC(O)NCC1(F)C(=O)Cc1nn[nH]n1 + 3 [H][H] (hydrogen) = NC1(S(N)(=O)=O)CC(O)NCC1(F)C(=O)Cc1nn[nH]n1 + 2 O (water)	reduction of the nitro group with hydrogen	-114.4	-112.0
NS(=O)(=O)C1([N+](=O)[O-])CC(O)NCC1(F)C(=O)Cc1nn[nH]n1 = NS(=O)(=O)C1([N+](=O)[O-])CC(=O)NCC1(F)C(=O)Cc1nn[nH]n1 + [H][H] (hydrogen)	loss of hydrogen from the alcohol	9.3	0.0
COC(CSC)(OC)c1ccccc1 + ClCl (chlorine) = COC(CSC)(OCCl)c1ccccc1 + Cl (hydrogen chloride)	chlorination of a saturated carbon	-29.4	-28.7
COC(CSC)(OC)c1ccccc1 + O[N+](=O)[O-] (nitric acid) = COC(CSC)(OC)c1cccc([N+](=O)[O-])c1 + O (water)	nitration of the aromatic ring with nitric acid	-30.1	-28.7
COC(CSC)(OC)c1ccccc1 + C (methane) = COC(CSC)OC + Cc1ccccc1 (toluene)	exchange of groups with methane	6.4	2.2
COC(CSC)(OC)c1ccccc1 + ClCl (chlorine) = COC(CSC)(OC)c1ccc(Cl)cc1 + Cl (hydrogen chloride)	chlorination of the aromatic ring	-29.6	-28.9
COC(CSC)(OC)c1ccccc1 + C (methane) = COC(C)(OC)c1ccccc1 + CSC (dimethyl sulfide)	exchange of groups with methane	3.3	1.0
COC(CSC)(OC)c1ccccc1 + ClCl (chlorine) = COC(CSCCl)(OC)c1ccccc1 + Cl (hydrogen chloride)	chlorination of a saturated carbon	-26.1	-25.1
COC(CSC)(OC)c1ccccc1 + ClCl (chlorine) = COC(CSC)(OC)c1cccc(Cl)c1 + Cl (hydrogen chloride)	chlorination of the aromatic ring	-29.6	-28.9
COC(CSC)(OC)c1ccccc1 + O[N+](=O)[O-] (nitric acid) = COC(CSC)(OC)c1ccc([N+](=O)[O-])cc1 + O (water)	nitration of the aromatic ring with nitric acid	-30.6	-29.1
Cc1ccc(F)s1 + O[N+](=O)[O-] (nitric acid) = Cc1cc([N+](=O)[O-])c(F)s1 + O (water)	nitration of the aromatic ring with nitric acid	-24.9	-23.7
Cc1ccc(F)s1 + ClCl (chlorine) = Cc1cc(Cl)c(F)s1 + Cl (hydrogen chloride)	chlorination of the aromatic ring	-25.9	-25.6
Cc1ccc(F)s1 + ClCl (chlorine) = Fc1ccc(CCl)s1 + Cl (hydrogen chloride)	chlorination of a saturated carbon	-26.4	-25.9
Cc1ccc(F)s1 + O[N+](=O)[O-] (nitric acid) = Cc1sc(F)cc1[N+](=O)[O-] + O (water)	nitration of the aromatic ring with nitric acid	-28.5	-26.9